Geometry and vibrations (computed, gas phase, Å, at the energy minimum)

C=C[C@@H](OC/C=C/B(O)O)S(C)(=O)=O, C7H13BO5S

27
C=C[C@@H](OC/C=C/B(O)O)S(C)(=O)=O
C 1.64 -2.31 -1.02
C -0.98 1.57 -0.52
O 3.51 -4.07 -1.00
C 0.66 -1.68 -0.36
H -1.24 1.50 -1.59
C -0.22 -0.64 -0.96
O -3.36 2.58 -0.05
H -1.77 2.43 2.24
O -0.15 0.52 -0.12
H -1.26 -0.99 -1.00
C -0.37 2.90 -0.21
S -2.60 1.41 0.29
B 2.50 -3.43 -0.35
H 0.45 -1.94 0.67
H 1.82 -2.01 -2.05
H -3.14 1.32 2.53
O 2.24 -3.78 0.94
C 0.83 3.04 0.33
O -3.11 0.11 -0.01
H 0.12 -0.38 -1.97
H 2.83 -4.47 1.24
H 3.64 -3.77 -1.90
H 1.23 4.03 0.54
H 1.44 2.18 0.57
C -2.20 1.46 2.01
H -0.99 3.76 -0.46
H -1.51 0.66 2.22

Vibrational wavenumbers, cm⁻¹: 19, 26, 43, 68, 89, 105, 120, 160, 167, 182, 191, 225, 246, 310, 324, 344, 378, 416, 441, 477, 511, 520, 536, 568, 585, 631, 669, 715, 818, 840, 874, 954, 966, 971, 988, 996, 1009, 1014, 1027, 1032, 1038, 1092, 1127, 1146, 1192, 1232, 1251, 1286, 1316, 1329, 1342, 1350, 1368, 1392, 1423, 1436, 1448, 1454, 1466, 1516, 1688, 1699, 3006, 3020, 3068, 3080, 3114, 3162, 3163, 3174, 3186, 3193, 3259, 3862, 3898
Zero-point energy: 5.724 eV
Entropy at 298.15 K (vibrations below 60 cm^-1 counted as 60): 540.3 J/(mol K)
Rotational constants (GHz): 1.228, 0.234, 0.218

C=C[C@@H](OC/C=C\B(O)O)S(C)(=O)=O, C7H13BO5S

27
C=C[C@@H](OC/C=C\B(O)O)S(C)(=O)=O
H -1.87 -2.54 1.21
H 3.01 1.27 -1.96
O 2.80 -0.06 0.51
O -3.49 1.06 3.43
H -3.47 2.00 3.61
H 1.12 -0.54 -3.78
C 0.71 -0.50 -1.09
O -0.02 -1.26 -0.18
H -1.34 0.31 0.20
C -2.30 -0.86 2.39
O 0.80 1.39 0.76
H 1.55 2.30 -1.77
C 1.61 -1.37 -1.90
H -0.70 1.37 1.92
H -1.96 -1.01 -0.81
H 2.37 -1.91 -3.78
C 2.37 1.80 -1.26
S 1.72 0.66 -0.08
H 2.19 -2.09 -1.33
C -1.86 -1.46 1.28
H -2.70 -1.51 3.16
H 0.08 0.13 -1.73
C 1.71 -1.27 -3.22
H 2.94 2.52 -0.69
B -2.40 0.68 2.70
O -1.51 1.64 2.36
C -1.35 -0.77 0.07

Vibrational wavenumbers, cm⁻¹: 23, 42, 65, 77, 98, 105, 136, 179, 189, 199, 217, 243, 277, 285, 329, 351, 373, 428, 451, 461, 495, 552, 577, 609, 627, 688, 740, 752, 777, 788, 803, 948, 959, 971, 980, 994, 1017, 1024, 1028, 1037, 1060, 1084, 1135, 1185, 1189, 1237, 1242, 1282, 1308, 1314, 1334, 1349, 1368, 1405, 1430, 1457, 1459, 1463, 1470, 1527, 1692, 1693, 3006, 3025, 3062, 3117, 3133, 3145, 3157, 3166, 3180, 3195, 3242, 3757, 3851
Zero-point energy: 5.741 eV
Entropy at 298.15 K (vibrations below 60 cm^-1 counted as 60): 528.5 J/(mol K)
Rotational constants (GHz): 1.093, 0.343, 0.288